Proton affinities, computed (isolated molecules, 298.15 K, machine-learned potential, ±0.03 eV):

**NCC(O)C(=O)OCc1ccccc1**

ion formed: atom; proton affinity (eV)
[NH3+]CC(O)C(=O)OCc1ccccc1: N; 9.830

**CC(C)c1ccc2ccc(N(C)C)nc2c1**

CC(C)c1ccc2ccc(N(C)C)[nH+]c2c1: N; 10.427
CC(C)c1ccc2ccc([NH+](C)C)nc2c1: N; 9.839

**CC(=O)NCNC(=O)NCCc1ccccc1**

CC(=O)NCNC(=[OH+])NCCc1ccccc1: O; 9.913

**COC(=O)c1cccc(CO)n1**

COC(=O)c1cccc(CO)[nH+]1: N; 9.947
COC(=[OH+])c1cccc(CO)n1: O; 9.173

**C=Cc1cccc(C(=O)OCF)c1**

C=Cc1cccc(C(=[OH+])OCF)c1: O; 8.546

**COCC(CO)Cc1ccc(Cl)cc1**

C[OH+]CC(CO)Cc1ccc(Cl)cc1: O; 9.132